**Enthalpies of homolysis (computed, isolated molecules, 298.15 K, some bonds left out, machine-learned potential, ±2 kJ/mol)**

CNc1cccc(C)n1:

{"bond": "C-N", "radicals_formed": "[CH3] + Cc1cccc([NH])n1", "enthalpy_of_homolysis_kj_per_mol": 317}
{"bond": "C-C", "radicals_formed": "CNc1ccc[c]n1 + [CH3]", "enthalpy_of_homolysis_kj_per_mol": 417}
{"bond": "N-H", "radicals_formed": "C[N]c1cccc(C)n1 + [H]", "enthalpy_of_homolysis_kj_per_mol": 384}
{"bond": "C-H", "radicals_formed": "CNc1[c]ccc(C)n1 + [H]", "enthalpy_of_homolysis_kj_per_mol": 473}
{"bond": "C-H", "radicals_formed": "CNc1c[c]cc(C)n1 + [H]", "enthalpy_of_homolysis_kj_per_mol": 468}
{"bond": "C-H", "radicals_formed": "CNc1cc[c]c(C)n1 + [H]", "enthalpy_of_homolysis_kj_per_mol": 477}
{"bond": "C-H", "radicals_formed": "[CH2]c1cccc(NC)n1 + [H]", "enthalpy_of_homolysis_kj_per_mol": 378}

CNc1cccc(F)c1C(=O)C(C(N)=O)C(N)=O:

{"bond": "C-N", "radicals_formed": "[CH3] + [NH]c1cccc(F)c1C(=O)C(C(N)=O)C(N)=O", "enthalpy_of_homolysis_kj_per_mol": 327}
{"bond": "C-N", "radicals_formed": "C[NH] + NC(=O)C(C(N)=O)C(=O)c1[c]cccc1F", "enthalpy_of_homolysis_kj_per_mol": 442}
{"bond": "C-F", "radicals_formed": "CNc1ccc[c]c1C(=O)C(C(N)=O)C(N)=O + [F]", "enthalpy_of_homolysis_kj_per_mol": 507}
{"bond": "C-C", "radicals_formed": "CNc1[c]c(F)ccc1 + NC(=O)C([C]=O)C(N)=O", "enthalpy_of_homolysis_kj_per_mol": 438}
{"bond": "C-C", "radicals_formed": "CNc1cccc(F)c1[C]=O + NC(=O)[CH]C(N)=O", "enthalpy_of_homolysis_kj_per_mol": 310}
{"bond": "C-C", "radicals_formed": "CNc1cccc(F)c1C(=O)[CH]C(N)=O + N[C]=O", "enthalpy_of_homolysis_kj_per_mol": 326}
{"bond": "C-N", "radicals_formed": "CNc1cccc(F)c1C(=O)C([C]=O)C(N)=O + [NH2]", "enthalpy_of_homolysis_kj_per_mol": 428}
{"bond": "C-H", "radicals_formed": "[CH2]Nc1cccc(F)c1C(=O)C(C(N)=O)C(N)=O + [H]", "enthalpy_of_homolysis_kj_per_mol": 382}
{"bond": "N-H", "radicals_formed": "C[N]c1cccc(F)c1C(=O)C(C(N)=O)C(N)=O + [H]", "enthalpy_of_homolysis_kj_per_mol": 388}
{"bond": "C-H", "radicals_formed": "CNc1[c]ccc(F)c1C(=O)C(C(N)=O)C(N)=O + [H]", "enthalpy_of_homolysis_kj_per_mol": 475}
{"bond": "C-H", "radicals_formed": "CNc1c[c]cc(F)c1C(=O)C(C(N)=O)C(N)=O + [H]", "enthalpy_of_homolysis_kj_per_mol": 472}
{"bond": "C-H", "radicals_formed": "CNc1cc[c]c(F)c1C(=O)C(C(N)=O)C(N)=O + [H]", "enthalpy_of_homolysis_kj_per_mol": 489}
{"bond": "C-H", "radicals_formed": "CNc1cccc(F)c1C(=O)[C](C(N)=O)C(N)=O + [H]", "enthalpy_of_homolysis_kj_per_mol": 373}
{"bond": "N-H", "radicals_formed": "CNc1cccc(F)c1C(=O)C(C([NH])=O)C(N)=O + [H]", "enthalpy_of_homolysis_kj_per_mol": 480}